Geometry, calculated (isolated molecules, Å, at the energy minimum)

22
C10H9BrN2
H 2.850 -0.577 -2.189
C 0.068 0.126 1.940
Br -3.978 1.584 -2.361
C -2.145 1.067 1.298
C 2.782 -1.265 -0.293
C -0.900 0.481 0.970
C -3.047 1.391 0.318
H 3.592 -0.638 0.088
H 2.226 -2.047 -2.068
C 1.243 -0.433 1.531
C -2.719 1.132 -1.029
H -0.135 0.302 2.989
C -1.525 0.567 -1.390
H -2.380 1.258 2.337
H 2.887 -2.227 0.215
N 0.594 -0.331 -0.781
H 2.007 -0.717 2.242
N 2.972 -1.463 -1.713
C -0.588 0.231 -0.386
H -1.274 0.369 -2.421
H -3.999 1.838 0.560
C 1.468 -0.646 0.143

Structure: NCc1ccc2ccc(Br)cc2n1

22
C8H13Cl
C 0.728 1.616 1.065
Cl 1.186 -0.949 1.857
C 0.164 2.027 2.415
C 0.421 0.182 0.673
H -0.919 1.901 2.438
H -0.922 -3.020 -1.476
H 0.590 1.425 3.216
C -2.471 -0.344 -2.313
H 1.969 0.075 -0.792
H 0.385 3.073 2.621
C -1.736 -1.114 -1.747
C 0.902 -0.145 -0.728
H -1.089 -2.083 -0.011
H 1.810 1.758 1.043
H 1.264 -2.262 -0.608
H 0.387 0.546 -1.402
C -0.810 -2.017 -1.064
H -3.130 0.322 -2.813
C 0.651 -1.574 -1.190
H 0.306 2.250 0.281
H 0.961 -1.661 -2.232
H -0.648 -0.004 0.767

Structure: C#CCCC[C@@H](Cl)CC

29
C11H13FN2O2
H -0.369 4.124 0.779
H 0.174 0.324 2.596
O 0.029 2.184 1.113
H 1.224 -0.730 1.649
C 0.343 -0.092 1.604
C 1.778 -0.221 -0.912
N 2.790 1.213 -2.584
C -1.805 -2.963 0.309
C -0.854 -0.905 1.166
C 0.157 3.326 0.268
C 2.697 -0.046 -2.110
C -2.130 -0.341 1.188
H 3.362 1.388 -3.388
N 1.216 1.033 -0.449
C -3.052 -2.370 0.345
H 0.992 -0.910 -1.229
H 2.367 -0.736 -0.150
O 3.284 -1.002 -2.582
H 0.278 -2.667 0.698
C -0.705 -2.217 0.722
H -1.703 -3.980 -0.037
C 0.598 1.051 0.658
C -3.239 -1.069 0.779
H -0.287 3.131 -0.705
F -4.121 -3.079 -0.051
H 2.258 1.939 -2.139
H 1.206 3.583 0.136
H -4.233 -0.647 0.795
H -2.255 0.679 1.529

Structure: CO/C(Cc1ccc(F)cc1)=N/CC(N)=O

22
C9H10O3
C 0.142 -0.565 -1.533
C -0.169 1.517 -2.915
H 0.546 -1.049 -2.412
H -0.439 -2.457 1.952
O 0.370 0.005 3.844
C -0.885 0.684 0.724
H -1.528 -1.207 2.590
H 0.370 -2.291 -0.281
H 1.765 1.464 -3.050
H -0.972 1.215 -3.587
H -0.283 2.588 -2.726
C 0.043 -1.261 -0.334
O 1.663 -1.557 2.891
H -1.274 1.176 1.606
C -0.266 0.765 -1.614
H 2.297 -1.144 3.490
C -0.477 -0.646 0.803
C -0.567 -1.389 2.115
H -1.088 2.417 -0.519
C -0.776 1.382 -0.473
C 0.500 -0.894 3.056
O 1.028 1.248 -3.626

Structure: O=C(O)Cc1ccc(CO)cc1

25
C9H13NS2
H -3.113 -2.042 -1.940
H -0.798 -0.640 1.174
H 1.851 0.538 1.172
H 1.016 -0.215 3.403
S -2.680 0.274 -2.562
C -2.385 -1.253 -1.854
C 0.826 0.500 0.791
S -0.340 1.728 2.865
C -1.175 0.877 -2.017
C 0.058 -0.085 2.905
H -0.882 1.888 -2.248
C -1.172 -1.293 -1.227
N 0.143 -0.547 1.544
C 0.154 1.842 1.120
H -0.717 -0.610 3.455
H 1.906 -1.176 -2.049
H -0.794 -2.171 -0.727
H -0.727 1.996 0.499
C 0.897 0.198 -0.712
C -0.461 -0.056 -1.313
H 1.535 -1.856 -0.459
H 2.859 -0.710 -0.635
C 1.857 -0.959 -0.983
H 0.842 2.675 0.984
H 1.300 1.098 -1.186

Structure: C[C@@H](c1ccsc1)[C@H]1CSCN1